## Proton affinities, calculated (isolated molecules, 298.15 K, machine-learned potential, ±0.4 kcal/mol)

### C=CP(C)C

ion formed: atom | proton affinity (kcal/mol)
- C=C[PH+](C)C: P | 226.7

### C=CS

- C=C[SH2+]: S | 181.1

### C=Cc1ccc(C#N)cc1

- C=Cc1ccc(C#[NH+])cc1: N | 196.8